**Enthalpies of homolysis of CC(=O)CC(=O)CC1CC1 (calculated, gas phase, 298.15 K, ±2 kJ/mol)**

bond,radicals formed,enthalpy of homolysis (kJ/mol)
C-H,CC(=O)CC(=O)CC1[CH]C1 + [H],456
C-H,CC(=O)CC(=O)C[C]1CC1 + [H],447
C-H,[CH2]C(=O)CC(=O)CC1CC1 + [H],404
C-C,[CH2]C(=O)CC(C)=O + [CH]1CC1,389
C-H,CC(=O)[CH]C(=O)CC1CC1 + [H],386
C-H,CC(=O)CC(=O)[CH]C1CC1 + [H],367
C-C,[CH3] + O=[C]CC(=O)CC1CC1,358
C-C,CC(=O)C[C]=O + [CH2]C1CC1,343
C-C,C[C]=O + [CH2]C(=O)CC1CC1,325
C-C,[CH2]C(C)=O + O=[C]CC1CC1,325